Conformers of CC(=O)NN1C[C@H](F)CC1=O (calculated, gas phase, atoms numbered as in the SMILES, hydrogens last, machine-learned potential, ±0.1 kcal/mol):

{"conformer": "1", "shape": "C1-C2-N4-N5 -166°; C2-N4-N5-C6 -83°", "relative_energy_kcal_per_mol": 0.00}
{"conformer": "2", "shape": "C1-C2-N4-N5 166°; C2-N4-N5-C6 83°", "relative_energy_kcal_per_mol": 1.56}
{"conformer": "3", "shape": "C1-C2-N4-N5 167°; C2-N4-N5-C6 74°", "relative_energy_kcal_per_mol": 1.91}
{"conformer": "4", "shape": "C1-C2-N4-N5 -166°; C2-N4-N5-C6 -83°", "relative_energy_kcal_per_mol": 2.06}
{"conformer": "5", "shape": "C1-C2-N4-N5 -18°; C2-N4-N5-C6 115°", "relative_energy_kcal_per_mol": 2.15}